Isomers (computed, isolated molecules, 298.15 K)

C7H11ClO2 (±0.8 kJ/mol)

isomer	relative enthalpy (kJ/mol)
C=CO[C@H](/C=C/CCl)CO	0.0
C=CO[C@H](/C=C\CCl)CO	8.5

C11H16N2O (±1 kJ/mol)

isomer	relative enthalpy (kJ/mol)
CC/C(=N\Cc1ccc(N)cc1)OC	0.0
CC/C(=N/Cc1ccc(N)cc1)OC	18.4

C9H15NO2 (±2 kJ/mol)

isomer	relative enthalpy (kJ/mol)
C=C[C@H]1CCC[C@H](OC(C)=O)N1	0.0
O=C(O)[C@H]1CCC[C@H](C2CC2)N1	17.1
C=CN1CCC(OC(C)=O)CC1	19.5
C=C[C@H]1CCC[C@H](C(=O)OC)N1	38.9

C6H9NO3S (±0.9 kJ/mol)

isomer	relative enthalpy (kJ/mol)
CS[C@H]1C(=O)N[C@@H]1OC(C)=O	0.0
CS[C@H]1C(=O)N[C@H]1OC(C)=O	3.1

C4H7BF2O3 (±0.8 kJ/mol)

isomer	relative enthalpy (kJ/mol)
OB(O)CO/C=C/C(F)F	0.0
OB(O)CO/C=C\C(F)F	11.1

C4H6N2O4 (±0.8 kJ/mol)

isomer	relative enthalpy (kJ/mol)
COC(=O)[C@H]1N[C@@H]1[N+](=O)[O-]	0.0
COC(=O)[C@H]1N[C@H]1[N+](=O)[O-]	11.5

C10H12OS (±0.9 kJ/mol)

isomer	relative enthalpy (kJ/mol)
CS/C=C(/C)Oc1ccccc1	0.0
CS/C=C(\C)Oc1ccccc1	1.1

C4H5NO2S (±0.8 kJ/mol)

isomer	relative enthalpy (kJ/mol)
C[S@](=O)[C@H]1O[C@@H]1C#N	0.0
C[S@](=O)[C@@H]1O[C@H]1C#N	7.0
C[S@](=O)[C@@H]1O[C@@H]1C#N	9.6
C[S@](=O)[C@H]1O[C@H]1C#N	12.4